Distorted molecules, calculated positions (Å) and forces (kJ/mol/Å, ±0.9). Atoms in the order of the SMILES, hydrogens last

Nc1ccc([C@H]2C=C2C2CCC2)cc1

Energy above the relaxed shape: 240.3 kJ/mol

atom x y z Fx Fy Fz
N1 0.811 4.585 -0.364 -17.1 -118.4 33.2
C2 0.261 3.226 -0.517 111.9 529.9 -6.7
C3 -1.030 3.011 -0.158 -281.8 251.3 283.6
C4 -1.628 1.799 -0.260 385.8 -356.6 -178.7
C5 -0.790 0.709 -0.789 228.7 318.9 -118.6
C6 -1.309 -0.618 -1.012 -265.3 -81.8 191.6
C7 -0.884 -1.579 -2.015 84.6 -94.0 11.2
C8 -0.519 -1.904 -0.805 66.7 26.9 -51.8
C9 0.290 -2.628 0.190 52.7 125.7 120.1
C10 -0.407 -3.083 1.472 -234.6 28.0 72.0
C11 0.776 -2.680 2.373 231.4 -404.1 -833.3
C12 1.262 -1.771 1.139 -323.4 -38.1 153.9
C13 0.601 1.050 -1.291 -614.6 140.5 309.3
C14 1.053 2.331 -1.122 77.5 -274.1 -73.2
H15 0.171 5.353 -0.248 -31.0 -32.5 -2.7
H16 1.541 4.848 -1.009 -13.7 -35.7 -1.3
H17 -1.638 3.848 0.459 155.4 -163.1 -172.9
H18 -2.545 1.471 0.077 -198.9 7.1 69.2
H19 -2.376 -0.714 -0.663 74.9 31.3 -37.0
H20 -0.812 -1.784 -3.049 -2.7 -5.5 -70.2
H21 0.891 -3.419 -0.190 22.5 -65.9 -73.0
H22 -1.291 -2.352 1.686 127.4 -136.0 -39.1
H23 -0.771 -4.146 1.483 19.6 102.6 12.2
H24 0.584 -2.341 3.223 -151.6 323.9 684.6
H25 1.437 -3.589 2.487 -36.8 100.8 -12.6
H26 0.906 -0.746 1.282 0.4 -15.9 -20.3
H27 2.270 -1.779 0.974 242.4 -2.9 -76.1
H28 1.119 0.327 -1.733 215.3 -272.8 -164.5
H29 2.055 2.426 -1.451 74.7 110.8 -9.0

CN(C)[C@H](CC(F)F)N=O

Energy above the relaxed shape: 537.1 kJ/mol

atom x y z Fx Fy Fz
C1 -0.265 1.521 -0.935 262.2 262.8 766.0
N2 -0.724 0.443 -0.075 -403.4 212.3 114.2
C3 -2.268 0.423 -0.151 604.6 -149.5 1058.6
C4 -0.217 -0.816 -0.025 327.7 73.0 -281.5
C5 1.271 -0.691 -0.065 428.5 -98.9 287.6
C6 2.074 -0.103 1.332 -1239.2 276.3 -431.0
F7 1.408 -0.796 2.300 187.3 -24.1 105.6
F8 3.274 -0.040 1.192 652.6 -90.5 63.1
N9 -0.389 -1.449 -1.529 26.8 227.3 251.1
O10 -0.688 -2.548 -1.312 -115.0 -442.1 -124.9
H11 -0.585 1.317 -1.806 -177.0 -58.6 -653.6
H12 -0.784 2.483 -0.442 121.0 -177.5 -149.5
H13 0.871 1.655 -0.852 -172.6 -5.7 -38.7
H14 -2.547 1.202 0.480 -121.7 206.8 -48.0
H15 -2.650 0.073 -0.943 -314.3 -207.1 -562.2
H16 -2.346 -0.369 0.922 -64.1 125.0 -336.8
H17 -0.553 -1.510 0.761 -31.0 35.6 -66.1
H18 1.792 -0.165 -0.861 -69.0 3.5 -35.8
H19 1.813 -1.623 0.052 -51.5 -98.5 -86.6
H20 1.527 0.909 1.211 148.1 -70.0 168.5